## Bond dissociation enthalpies of CSC=Cc1ccccc1, calculated (isolated molecules, 298.15 K, ±2 kJ/mol)

| bond | radicals formed | bond dissociation enthalpy (kJ/mol) |
| --- | --- | --- |
| C-S | methyl radical, [CH3] + [S]C=Cc1ccccc1 | 266.7 |
| C-S | C[S] + [CH]=Cc1ccccc1 | 356.2 |
| C-H | [CH2]SC=Cc1ccccc1 + hydrogen atom, [H] | 391.9 |
| C-H | CSC=[C]c1ccccc1 + hydrogen atom, [H] | 424.6 |
| C-H | CS[C]=Cc1ccccc1 + hydrogen atom, [H] | 427.8 |
| C-H | CSC=Cc1[c]cccc1 + hydrogen atom, [H] | 462.2 |
| C-H | CSC=Cc1c[c]ccc1 + hydrogen atom, [H] | 470.6 |
| C-H | CSC=Cc1cc[c]cc1 + hydrogen atom, [H] | 472.7 |
| C-C | [CH]=CSC + phenyl radical, [c]1ccccc1 | 488.8 |